Electron affinities of radicals, computed (gas phase, 298.15 K, ±0.6 kcal/mol):

radical: anion | electron affinity (kcal/mol)
C#Cc1cc2cccc([O])c2[nH]1: C#Cc1cc2cccc([O-])c2[nH]1 | 52.8
C#Cc1cc2cccc(NC([CH2])=O)c2[nH]1: C#Cc1cc2cccc(NC([CH2-])=O)c2[nH]1 | 55.1
C#Cc1cc2cccc(OC([CH2])=O)c2[nH]1: C#Cc1cc2cccc(OC([CH2-])=O)c2[nH]1 | 59.3
C#CC1=Cc2cccc(C)c2[N]1: C#Cc1cc2cccc(C)c2[n-]1 | 62.6
C#CC1=Cc2cccc(O)c2[N]1: C#Cc1cc2cccc(O)c2[n-]1 | 65.1
C#CC1=Cc2cccc(C=C)c2[N]1: C#Cc1cc2cccc(C=C)c2[n-]1 | 65.7
C#Cc1cc2cccc([N]C(C)=O)c2[nH]1: C#Cc1cc2cccc([N-]C(C)=O)c2[nH]1 | 65.9
C#CC1=Cc2cccc(F)c2[N]1: C#Cc1cc2cccc(F)c2[n-]1 | 67.6
C#CC1=Cc2cccc(NC(C)=O)c2[N]1: C#Cc1cc2cccc(NC(C)=O)c2[n-]1 | 68.3
C#CC1=Cc2cccc(Cl)c2[N]1: C#Cc1cc2cccc(Cl)c2[n-]1 | 69.2
C#CC1=Cc2cccc(OC(C)=O)c2[N]1: C#Cc1cc2cccc(OC(C)=O)c2[n-]1 | 70.9
[C]#Cc1cc2cccc(O)c2[nH]1: [C-]#Cc1cc2cccc(O)c2[nH]1 | 72.1
C#CC1=Cc2cccc(C=O)c2[N]1: C#Cc1cc2cccc(C=O)c2[n-]1 | 72.7
[C]#Cc1cc2cccc(C=C)c2[nH]1: [C-]#Cc1cc2cccc(C=C)c2[nH]1 | 73.4
[C]#Cc1cc2cccc(NC(C)=O)c2[nH]1: [C-]#Cc1cc2cccc(NC(C)=O)c2[nH]1 | 74.4
[C]#Cc1cc2cccc(OC(C)=O)c2[nH]1: [C-]#Cc1cc2cccc(OC(C)=O)c2[nH]1 | 75.5
[C]#Cc1cc2cccc(F)c2[nH]1: [C-]#Cc1cc2cccc(F)c2[nH]1 | 76.2
[C]#Cc1cc2cccc(Cl)c2[nH]1: [C-]#Cc1cc2cccc(Cl)c2[nH]1 | 76.7
[C]#Cc1cc2cccc(C=O)c2[nH]1: [C-]#Cc1cc2cccc(C=O)c2[nH]1 | 77.0